Geometry and vibrations (calculated, isolated molecules, Å, at the energy minimum)

C=CC#Cc1cc(OCC)cc(S(N)(=O)=O)c1NC(=O)O, C13H14N2O5S

35
C=CC#Cc1cc(OCC)cc(S(N)(=O)=O)c1NC(=O)O C13H14N2O5S
C 4.7926 -0.5878 -3.6054
C 4.3204 -1.1822 -2.5027
C 3.1278 -0.7718 -1.8434
C 2.1109 -0.4320 -1.2780
C 0.9250 -0.0277 -0.5967
C 0.1485 1.0047 -1.1067
C -1.0109 1.4079 -0.4483
O -1.7068 2.4103 -1.0322
C -2.8767 2.8699 -0.3594
C -3.4509 3.9957 -1.1805
C -1.3691 0.7923 0.7427
C -0.5764 -0.2290 1.2729
S -1.0920 -0.8066 2.8732
N -2.1934 -1.9442 2.4793
O -1.8371 0.2439 3.4934
O 0.0504 -1.3474 3.5350
C 0.5634 -0.6740 0.6065
N 1.4191 -1.6882 1.0709
C 1.0373 -2.9550 1.3470
O -0.0919 -3.3929 1.3148
O 2.1114 -3.7051 1.6596
H 4.2772 0.2483 -4.0546
H 5.7024 -0.9355 -4.0703
H 4.8509 -2.0195 -2.0682
H 0.4360 1.4985 -2.0230
H -2.6085 3.2107 0.6434
H -3.5882 2.0460 -0.2645
H -4.3496 4.3807 -0.7020
H -3.7092 3.6479 -2.1783
H -2.7304 4.8056 -1.2705
H -2.2340 1.1022 1.3065
H -1.7461 -2.8125 2.2045
H -2.8808 -2.0317 3.2149
H 2.4083 -1.5377 0.9654
H 1.7703 -4.5838 1.8549

Vibrational wavenumbers, cm⁻¹: 27, 36, 40, 49, 68, 84, 96, 101, 110, 122, 156, 173, 180, 222, 235, 246, 259, 272, 291, 308, 314, 327, 366, 398, 420, 428, 436, 444, 497, 511, 527, 562, 570, 593, 602, 620, 658, 681, 682, 697, 746, 778, 789, 836, 858, 886, 900, 907, 917, 944, 965, 997, 1031, 1041, 1090, 1106, 1129, 1149, 1187, 1188, 1196, 1217, 1238, 1271, 1315, 1316, 1320, 1353, 1371, 1394, 1406, 1434, 1443, 1469, 1494, 1500, 1510, 1532, 1558, 1578, 1623, 1647, 1658, 1804, 2270, 3022, 3054, 3068, 3137, 3141, 3161, 3175, 3214, 3238, 3260, 3484, 3621, 3623, 3819
Zero-point energy: 692.5 kJ/mol
Entropy at 298.15 K (vibrations below 60 cm^-1 counted as 60): 638.3 J/(mol K)
Rotational constants (GHz): 0.287, 0.232, 0.136

C=CC#Cc1cccc(/C=C\SCN)c1, C13H13NS

28
C=CC#Cc1cccc(/C=C\SCN)c1 C13H13NS
C 2.0576 2.0356 -4.5305
C 2.6591 2.3964 -3.3898
C 2.3548 1.8228 -2.1241
C 2.1131 1.3474 -1.0358
C 1.8180 0.7772 0.2393
C 2.5289 1.1794 1.3747
C 2.2496 0.5973 2.6040
C 1.2623 -0.3715 2.7106
C 0.5190 -0.7703 1.5914
C -0.5299 -1.7727 1.7775
C -1.6335 -1.9849 1.0397
S -2.1430 -1.1427 -0.4020
C -3.9326 -1.5136 -0.2964
N -4.6731 -0.8581 0.7476
C 0.8204 -0.1971 0.3545
H 1.2928 1.2730 -4.5421
H 2.3274 2.5028 -5.4654
H 3.4229 3.1634 -3.4025
H 3.2970 1.9330 1.2799
H 2.8051 0.8993 3.4804
H 1.0507 -0.8223 3.6714
H -0.4128 -2.4092 2.6469
H -2.3061 -2.7792 1.3453
H -4.3269 -1.2230 -1.2674
H -4.0372 -2.5923 -0.1961
H -4.5753 0.1458 0.6734
H -4.3169 -1.1214 1.6569
H 0.3087 -0.5151 -0.5414

Vibrational wavenumbers, cm⁻¹: 20, 30, 38, 39, 73, 92, 110, 170, 193, 201, 234, 253, 330, 367, 380, 385, 406, 488, 499, 506, 565, 592, 655, 682, 687, 689, 701, 728, 767, 813, 852, 872, 888, 911, 926, 935, 953, 994, 997, 1001, 1013, 1103, 1114, 1123, 1157, 1184, 1190, 1236, 1287, 1311, 1317, 1320, 1347, 1388, 1399, 1446, 1462, 1475, 1514, 1613, 1641, 1644, 1656, 1674, 2271, 3071, 3133, 3137, 3159, 3161, 3172, 3177, 3194, 3209, 3210, 3258, 3507, 3592
Zero-point energy: 585.5 kJ/mol
Entropy at 298.15 K (vibrations below 60 cm^-1 counted as 60): 532.2 J/(mol K)
Rotational constants (GHz): 0.601, 0.288, 0.205

C=CC#Cc1scnc1OC(=O)C(F)F, C9H5F2NO2S

20
C=CC#Cc1scnc1OC(=O)C(F)F C9H5F2NO2S
C 2.9841 1.6524 1.0952
C 2.1015 2.3878 0.4070
C 0.8288 1.8934 0.0115
C -0.2557 1.4741 -0.3294
C -1.4840 0.8897 -0.6840
S -2.7378 1.6715 -1.5675
C -3.6793 0.2413 -1.4686
N -3.1277 -0.7598 -0.8370
C -1.9037 -0.3862 -0.4057
O -1.1658 -1.2774 0.3369
C -0.0379 -1.7599 -0.2426
O 0.3089 -1.5885 -1.3664
C 0.7240 -2.5613 0.8121
F 1.3031 -1.6811 1.6661
F 1.6904 -3.2729 0.2206
H 3.9414 2.0654 1.3733
H 2.7607 0.6357 1.3844
H 2.3380 3.4045 0.1219
H -4.6622 0.1938 -1.9083
H 0.0731 -3.2224 1.3806

Vibrational wavenumbers, cm⁻¹: 24, 39, 41, 51, 67, 90, 95, 176, 194, 222, 296, 308, 337, 350, 427, 432, 502, 535, 548, 578, 645, 676, 676, 700, 728, 801, 830, 874, 917, 949, 961, 995, 1010, 1093, 1114, 1182, 1221, 1248, 1304, 1319, 1380, 1384, 1437, 1439, 1455, 1564, 1653, 1866, 2271, 3119, 3160, 3180, 3239, 3261
Zero-point energy: 328.7 kJ/mol
Entropy at 298.15 K (vibrations below 60 cm^-1 counted as 60): 514.4 J/(mol K)
Rotational constants (GHz): 0.692, 0.413, 0.281

C=C/C(=C(/C#N)c1nsc(C(N)=O)n1)S(N)(=O)=O, C8H7N5O3S2

25
C=C/C(=C(/C#N)c1nsc(C(N)=O)n1)S(N)(=O)=O C8H7N5O3S2
C -3.0852 -1.1546 1.9129
C -1.9128 -0.6503 1.5036
C -1.6323 -0.0146 0.2243
C -0.3847 0.0392 -0.3191
C -0.1400 0.7568 -1.5380
N 0.0550 1.3567 -2.5093
C 0.8311 -0.5858 0.2321
N 0.8209 -1.5366 1.1493
S 2.3692 -1.9725 1.4604
C 2.9810 -0.8562 0.3298
C 4.4442 -0.7134 0.0705
N 4.7392 0.1850 -0.8853
O 5.2421 -1.3797 0.7010
N 2.0385 -0.1745 -0.2640
S -2.9855 0.7275 -0.7154
N -2.4969 2.2600 -0.9410
O -4.1286 0.8006 0.1304
O -3.0121 0.0322 -1.9569
H -3.9795 -1.1319 1.3135
H -3.1400 -1.6182 2.8869
H -1.0524 -0.7573 2.1467
H 5.6997 0.3320 -1.1341
H 4.0016 0.6735 -1.3614
H -3.1625 2.9271 -0.5844
H -2.1102 2.4549 -1.8524

Vibrational wavenumbers, cm⁻¹: 17, 40, 53, 62, 75, 110, 123, 150, 170, 191, 204, 232, 233, 263, 290, 326, 336, 348, 373, 415, 436, 446, 469, 486, 496, 510, 524, 535, 596, 623, 635, 640, 706, 725, 772, 774, 806, 858, 908, 953, 975, 995, 1028, 1085, 1099, 1123, 1155, 1194, 1250, 1311, 1355, 1387, 1424, 1455, 1470, 1529, 1577, 1589, 1620, 1652, 1769, 2273, 3172, 3208, 3278, 3546, 3592, 3676, 3735
Zero-point energy: 427.2 kJ/mol
Entropy at 298.15 K (vibrations below 60 cm^-1 counted as 60): 570.5 J/(mol K)
Rotational constants (GHz): 0.792, 0.193, 0.161

C=C/C(=C(/Cl)O[C@@](N)(SC(N)=O)[C@@]1(Cl)CC[C@@H]1F)n1cnnn1, C11H13Cl2FN6O2S

36
C=C/C(=C(/Cl)O[C@@](N)(SC(N)=O)[C@@]1(Cl)CC[C@@H]1F)n1cnnn1 C11H13Cl2FN6O2S
C -0.2802 0.9998 3.8992
C 0.0036 1.1653 2.6027
C 1.2293 0.6955 1.9772
C 1.4879 0.8200 0.6604
Cl 3.0162 0.4113 -0.0107
O 0.6067 1.4522 -0.1407
C -0.1197 0.8205 -1.2004
N -1.1556 1.7650 -1.4618
S 1.0982 0.6162 -2.6141
C -0.0237 0.3496 -3.9916
N 0.6257 -0.2244 -5.0279
O -1.1883 0.6918 -4.0388
C -0.7488 -0.5237 -0.7940
Cl 0.4724 -1.7956 -0.5409
C -1.7689 -0.5455 0.3703
C -2.5896 -1.5963 -0.4158
C -1.8899 -1.0956 -1.6753
F -1.5422 -2.0116 -2.6282
N 2.1991 0.0708 2.7970
C 2.5510 -1.2238 2.8650
N 3.4770 -1.3692 3.7793
N 3.6919 -0.1196 4.2791
N 2.9367 0.7500 3.7062
H -1.2012 1.3869 4.3074
H 0.3971 0.4985 4.5758
H -0.6803 1.6884 1.9503
H -0.7554 2.6931 -1.4010
H -1.5004 1.6314 -2.4091
H 1.4829 -0.7203 -4.8689
H 0.0767 -0.4491 -5.8392
H -2.2765 0.4139 0.4297
H -1.3755 -0.8337 1.3389
H -3.6722 -1.5244 -0.3909
H -2.2694 -2.6069 -0.1768
H -2.4360 -0.2899 -2.1584
H 2.1215 -1.9905 2.2460

Vibrational wavenumbers, cm⁻¹: 30, 34, 45, 47, 56, 68, 86, 102, 112, 128, 142, 151, 176, 182, 196, 202, 215, 222, 291, 295, 314, 323, 338, 349, 364, 389, 402, 423, 430, 456, 486, 493, 507, 538, 560, 569, 605, 648, 671, 686, 690, 695, 728, 745, 748, 809, 834, 876, 878, 940, 941, 952, 970, 982, 994, 1007, 1020, 1028, 1040, 1105, 1110, 1115, 1122, 1128, 1145, 1173, 1201, 1214, 1219, 1245, 1260, 1262, 1274, 1306, 1321, 1326, 1332, 1353, 1388, 1445, 1469, 1478, 1502, 1523, 1619, 1646, 1662, 1686, 1740, 3097, 3098, 3131, 3161, 3161, 3173, 3206, 3257, 3286, 3447, 3564, 3590, 3728
Zero-point energy: 672.8 kJ/mol
Entropy at 298.15 K (vibrations below 60 cm^-1 counted as 60): 667.3 J/(mol K)
Rotational constants (GHz): 0.411, 0.147, 0.135

C=C/C(=C(\Cl)O[C@@](N)(SC(N)=O)[C@@]1(Cl)CC[C@@H]1F)n1cnnn1, C11H13Cl2FN6O2S

36
C=C/C(=C(\Cl)O[C@@](N)(SC(N)=O)[C@@]1(Cl)CC[C@@H]1F)n1cnnn1 C11H13Cl2FN6O2S
C -0.1404 -3.6700 -2.8891
C -0.6569 -2.5608 -2.3484
C -0.2168 -1.9511 -1.1019
C -0.8418 -0.9118 -0.5019
Cl -2.2427 -0.2059 -1.2116
O -0.5054 -0.4907 0.7241
C -0.0853 0.8978 1.0089
N 0.7731 0.8632 2.1291
S 0.7400 1.6000 -0.4661
C 2.1419 0.4583 -0.6062
N 2.5748 0.3781 -1.8843
O 2.6485 -0.1106 0.3290
C -1.2699 1.8241 1.3772
Cl -2.2882 0.9838 2.5697
C -0.8475 3.2123 1.9132
C -2.0880 3.8309 1.2374
C -2.1679 2.5879 0.3562
F -3.4245 2.1101 0.1201
N 0.9002 -2.5217 -0.4384
C 1.0384 -2.9536 0.8261
N 2.2545 -3.4086 0.9976
N 2.8762 -3.2417 -0.2006
N 2.0857 -2.7148 -1.0670
H -0.5509 -4.0569 -3.8093
H 0.6868 -4.2020 -2.4449
H -1.4787 -2.0609 -2.8386
H 0.2796 0.4885 2.9293
H 1.6056 0.3224 1.9281
H 1.9405 0.6127 -2.6263
H 3.2526 -0.3461 -2.0629
H -0.7640 3.2835 2.9919
H 0.0881 3.5250 1.4554
H -2.9405 3.8586 1.9116
H -1.9749 4.7859 0.7344
H -1.6559 2.7012 -0.5995
H 0.2537 -2.9171 1.5579

Vibrational wavenumbers, cm⁻¹: 24, 46, 53, 61, 66, 84, 92, 110, 115, 118, 129, 136, 164, 180, 194, 208, 223, 239, 270, 288, 321, 341, 350, 369, 372, 390, 422, 438, 444, 465, 483, 491, 499, 524, 556, 586, 625, 657, 669, 675, 677, 697, 724, 727, 733, 779, 798, 848, 858, 875, 884, 943, 954, 976, 990, 1010, 1022, 1040, 1044, 1096, 1110, 1122, 1128, 1145, 1152, 1172, 1193, 1213, 1221, 1248, 1263, 1266, 1270, 1299, 1312, 1331, 1335, 1336, 1395, 1445, 1472, 1477, 1499, 1518, 1625, 1638, 1643, 1681, 1781, 3085, 3095, 3097, 3157, 3167, 3169, 3212, 3263, 3300, 3489, 3568, 3587, 3704
Zero-point energy: 671.9 kJ/mol
Entropy at 298.15 K (vibrations below 60 cm^-1 counted as 60): 664.0 J/(mol K)
Rotational constants (GHz): 0.374, 0.170, 0.154